Enthalpies of homolysis, computed (isolated molecules, 298.15 K, some bonds left out, ±0.02 eV)

C=CC(C#N)SC=CS:

bond: radicals formed; enthalpy of homolysis (eV)
C-C: [CH]=C + N#C[CH]SC=CS; 3.723
C-C: C=C[CH]SC=CS + [C]#N; 4.312
C-S: C=C[CH]C#N + [S]C=CS; 1.747
C-S: C=CC([S])C#N + [CH]=CS; 3.888
C-S: [CH]=CSC(C#N)C=C + [SH]; 3.829
C-H: [CH]=CC(C#N)SC=CS + [H]; 4.891
C-H: C=[C]C(C#N)SC=CS + [H]; 4.811
C-H: C=C[C](C#N)SC=CS + [H]; 3.376
C-H: C=CC(C#N)S[C]=CS + [H]; 4.533
C-H: C=CC(C#N)SC=[C]S + [H]; 4.585
S-H: C=CC(C#N)SC=C[S] + [H]; 3.380

FC(F)C(c1ccccc1)C1CC1:

C-F: [F] + F[CH]C(c1ccccc1)C1CC1; 5.243
C-C: F[CH]F + [CH](c1ccccc1)C1CC1; 3.481
C-C: FC(F)[CH]C1CC1 + [c]1ccccc1; 4.317
C-C: FC(F)[CH]c1ccccc1 + [CH]1CC1; 3.844
C-H: F[C](F)C(c1ccccc1)C1CC1 + [H]; 4.392
C-H: FC(F)[C](c1ccccc1)C1CC1 + [H]; 3.870
C-H: FC(F)C(c1[c]cccc1)C1CC1 + [H]; 4.851
C-H: FC(F)C(c1c[c]ccc1)C1CC1 + [H]; 4.886
C-H: FC(F)C(c1cc[c]cc1)C1CC1 + [H]; 4.897
C-H: FC(F)C([C]1CC1)c1ccccc1 + [H]; 4.608
C-H: FC(F)C(c1ccccc1)C1[CH]C1 + [H]; 4.723

C#CC(N)C(=O)NCC1CC1:

C-C: [C]#C + N[CH]C(=O)NCC1CC1; 4.568
C-N: C#C[CH]C(=O)NCC1CC1 + [NH2]; 3.071
C-C: C#C[CH]N + O=[C]NCC1CC1; 3.001
C-N: C#CC(N)[C]=O + [NH]CC1CC1; 4.302
C-N: C#CC(N)C([NH])=O + [CH2]C1CC1; 4.137
C-C: C#CC(N)C(=O)N[CH2] + [CH]1CC1; 4.012
C-H: [C]#CC(N)C(=O)NCC1CC1 + [H]; 5.781
C-H: C#C[C](N)C(=O)NCC1CC1 + [H]; 3.111
N-H: C#CC([NH])C(=O)NCC1CC1 + [H]; 4.370
N-H: C#CC(N)C(=O)[N]CC1CC1 + [H]; 4.721
C-H: C#CC(N)C(=O)N[CH]C1CC1 + [H]; 3.996
C-H: C#CC(N)C(=O)NC[C]1CC1 + [H]; 4.636
C-H: C#CC(N)C(=O)NCC1[CH]C1 + [H]; 4.731

O=C1C=C(Br)C(=O)O1:

C-Br: O=C1[C]=CC(=O)O1 + [Br]; 3.694
C-H: O=C1[C]=C(Br)C(=O)O1 + [H]; 5.220

CN=CCP(C)C:

C-N: [CH3] + CP(C)CC=[N]; 3.227
C-C: [CH]=NC + [CH2]P(C)C; 3.717
C-P: [CH2]C=NC + C[P]C; 2.722
C-P: CN=CC[P]C + [CH3]; 3.216
C-H: [CH2]N=CCP(C)C + [H]; 3.846
C-H: CN=[C]CP(C)C + [H]; 4.188
C-H: CN=C[CH]P(C)C + [H]; 3.792
C-H: [CH2]P(C)CC=NC + [H]; 4.203

O=C1CCC(Cl)CC1C1CC1:

C-Cl: O=C1CC[CH]CC1C1CC1 + [Cl]; 3.724
C-C: O=C1[CH]CC(Cl)CC1 + [CH]1CC1; 3.941
C-H: O=C1[CH]CC(Cl)CC1C1CC1 + [H]; 4.044
C-H: O=C1C[CH]C(Cl)CC1C1CC1 + [H]; 4.242
C-H: O=C1CC[C](Cl)CC1C1CC1 + [H]; 4.227
C-H: O=C1CCC(Cl)[CH]C1C1CC1 + [H]; 4.260
C-H: O=C1CCC(Cl)C[C]1C1CC1 + [H]; 3.733
C-H: O=C1CCC(Cl)CC1[C]1CC1 + [H]; 4.644
C-H: O=C1CCC(Cl)CC1C1[CH]C1 + [H]; 4.726

NN1CCOC(c2ccccc2)C1:

N-N: [NH2] + c1ccc(C2C[N]CCO2)cc1; 2.768
C-C: NN1C[CH]OCC1 + [c]1ccccc1; 4.392
N-H: [NH]N1CCOC(c2ccccc2)C1 + [H]; 3.561
C-H: NN1[CH]COC(c2ccccc2)C1 + [H]; 4.078
C-H: NN1C[CH]OC(c2ccccc2)C1 + [H]; 4.217
C-H: NN1CCO[C](c2ccccc2)C1 + [H]; 3.745
C-H: NN1CCOC(c2[c]cccc2)C1 + [H]; 4.882
C-H: NN1CCOC(c2c[c]ccc2)C1 + [H]; 4.877
C-H: NN1CCOC(c2cc[c]cc2)C1 + [H]; 4.892
C-H: NN1[CH]C(c2ccccc2)OCC1 + [H]; 4.087

COc1ccc(CC(=O)ON=C[SiH3])cc1:

C-O: [CH3] + [O]c1ccc(CC(=O)ON=C[SiH3])cc1; 2.805
C-O: C[O] + O=C(Cc1cc[c]cc1)ON=C[SiH3]; 4.416
C-C: COc1cc[c]cc1 + [CH2]C(=O)ON=C[SiH3]; 4.319
C-C: [CH2]c1ccc(OC)cc1 + O=[C]ON=C[SiH3]; 3.385
C-O: COc1ccc(C[C]=O)cc1 + [O]N=C[SiH3]; 3.052
N-O: COc1ccc(CC([O])=O)cc1 + [N]=C[SiH3]; 2.059
C-Si: [CH]=NOC(=O)Cc1ccc(OC)cc1 + [SiH3]; 3.936
C-H: [CH2]Oc1ccc(CC(=O)ON=C[SiH3])cc1 + [H]; 4.243
C-H: COc1[c]cc(CC(=O)ON=C[SiH3])cc1 + [H]; 4.884
C-H: COc1c[c]c(CC(=O)ON=C[SiH3])cc1 + [H]; 4.877
C-H: COc1ccc([CH]C(=O)ON=C[SiH3])cc1 + [H]; 3.601
Si-H: COc1ccc(CC(=O)ON=C[SiH2])cc1 + [H]; 3.923